A distorted molecule: calculated positions (Å) and forces (eV/Å, ±0.009); atoms in the order of the SMILES, hydrogens last

COC(=O)[C@@](N)(O)CCN

Energy above the relaxed shape: 1.429 eV

| atom | x (Å) | y (Å) | z (Å) | Fx (eV/Å) | Fy (eV/Å) | Fz (eV/Å) |
| --- | --- | --- | --- | --- | --- | --- |
| C1 | -2.630 | 0.534 | 1.607 | -1.702 | -0.454 | 2.240 |
| O2 | -1.344 | 0.199 | 1.412 | 4.647 | 0.085 | -2.721 |
| C3 | -0.692 | 0.955 | 0.407 | -5.635 | 2.301 | 0.052 |
| O4 | -1.391 | 1.825 | -0.197 | 3.104 | -2.926 | 1.587 |
| C5 | 0.759 | 0.659 | 0.283 | 1.199 | 1.572 | 0.184 |
| N6 | 1.413 | 1.319 | -0.802 | -1.456 | 3.637 | 0.637 |
| O7 | 1.311 | 1.276 | 1.408 | -2.153 | -0.614 | 2.553 |
| C8 | 1.003 | -0.790 | 0.314 | 1.304 | -3.273 | 0.460 |
| C9 | 0.408 | -1.598 | -0.854 | -3.070 | 0.857 | 1.161 |
| N10 | 1.050 | -1.343 | -2.110 | -1.861 | 1.774 | 0.464 |
| H11 | -3.275 | 0.387 | 0.799 | -0.768 | -0.370 | -1.511 |
| H12 | -2.691 | 1.542 | 1.894 | -0.365 | 1.393 | 0.500 |
| H13 | -2.927 | -0.119 | 2.435 | -0.338 | 0.310 | -0.119 |
| H14 | 1.319 | 0.756 | -1.560 | 0.006 | -2.065 | -3.144 |
| H15 | 0.861 | 2.218 | -1.077 | 1.242 | -2.006 | 0.938 |
| H16 | 2.146 | 1.603 | 1.194 | 1.837 | 0.641 | -0.892 |
| H17 | 0.645 | -1.244 | 1.311 | 0.548 | 0.905 | -1.566 |
| H18 | 2.111 | -0.980 | 0.231 | -0.837 | 0.456 | 0.463 |
| H19 | 0.286 | -2.653 | -0.571 | 0.428 | 0.124 | -0.050 |
| H20 | -0.706 | -1.234 | -0.928 | 1.811 | -0.635 | -0.202 |
| H21 | 1.891 | -1.774 | -2.204 | 3.135 | -1.378 | 0.161 |
| H22 | 0.515 | -1.726 | -2.836 | -1.076 | -0.334 | -1.194 |